# Enthalpies of homolysis, calculated (gas phase, 298.15 K, ±2 kJ/mol)

## COc1ccon1

{"bond": "C-H", "radicals_formed": "COc1[c]con1 + hydrogen atom, [H]", "enthalpy_of_homolysis_kj_per_mol": 512}
{"bond": "C-H", "radicals_formed": "COc1c[c]on1 + hydrogen atom, [H]", "enthalpy_of_homolysis_kj_per_mol": 495}
{"bond": "C-O", "radicals_formed": "methoxy radical, C[O] + [c]1ccon1", "enthalpy_of_homolysis_kj_per_mol": 452}
{"bond": "C-H", "radicals_formed": "[CH2]Oc1ccon1 + hydrogen atom, [H]", "enthalpy_of_homolysis_kj_per_mol": 417}
{"bond": "C-O", "radicals_formed": "methyl radical, [CH3] + [O]c1ccon1", "enthalpy_of_homolysis_kj_per_mol": 299}

## CSc1cc2ccc(Br)cc2o1

{"bond": "C-H", "radicals_formed": "CSc1[c]c2ccc(Br)cc2o1 + hydrogen atom, [H]", "enthalpy_of_homolysis_kj_per_mol": 505}
{"bond": "C-H", "radicals_formed": "CSc1cc2ccc(Br)[c]c2o1 + hydrogen atom, [H]", "enthalpy_of_homolysis_kj_per_mol": 487}
{"bond": "C-H", "radicals_formed": "CSc1cc2c[c]c(Br)cc2o1 + hydrogen atom, [H]", "enthalpy_of_homolysis_kj_per_mol": 479}
{"bond": "C-H", "radicals_formed": "CSc1cc2[c]cc(Br)cc2o1 + hydrogen atom, [H]", "enthalpy_of_homolysis_kj_per_mol": 476}
{"bond": "C-H", "radicals_formed": "[CH2]Sc1cc2ccc(Br)cc2o1 + hydrogen atom, [H]", "enthalpy_of_homolysis_kj_per_mol": 401}
{"bond": "C-S", "radicals_formed": "C[S] + Brc1ccc2c[c]oc2c1", "enthalpy_of_homolysis_kj_per_mol": 394}
{"bond": "C-Br", "radicals_formed": "CSc1cc2cc[c]cc2o1 + bromine atom, [Br]", "enthalpy_of_homolysis_kj_per_mol": 343}
{"bond": "C-S", "radicals_formed": "methyl radical, [CH3] + [S]c1cc2ccc(Br)cc2o1", "enthalpy_of_homolysis_kj_per_mol": 256}

## O=C(O)Cc1cccc(C(F)(F)F)c1

{"bond": "C-F", "radicals_formed": "O=C(O)Cc1cccc([C](F)F)c1 + fluorine atom, [F]", "enthalpy_of_homolysis_kj_per_mol": 498}
{"bond": "C-H", "radicals_formed": "O=C(O)Cc1cc[c]c(C(F)(F)F)c1 + hydrogen atom, [H]", "enthalpy_of_homolysis_kj_per_mol": 479}
{"bond": "C-H", "radicals_formed": "O=C(O)Cc1[c]c(C(F)(F)F)ccc1 + hydrogen atom, [H]", "enthalpy_of_homolysis_kj_per_mol": 479}
{"bond": "C-H", "radicals_formed": "O=C(O)Cc1c[c]cc(C(F)(F)F)c1 + hydrogen atom, [H]", "enthalpy_of_homolysis_kj_per_mol": 475}
{"bond": "C-H", "radicals_formed": "O=C(O)Cc1[c]ccc(C(F)(F)F)c1 + hydrogen atom, [H]", "enthalpy_of_homolysis_kj_per_mol": 474}
{"bond": "C-C", "radicals_formed": "O=C(O)Cc1c[c]ccc1 + F[C](F)F", "enthalpy_of_homolysis_kj_per_mol": 462}
{"bond": "O-H", "radicals_formed": "[O]C(=O)Cc1cccc(C(F)(F)F)c1 + hydrogen atom, [H]", "enthalpy_of_homolysis_kj_per_mol": 458}
{"bond": "C-O", "radicals_formed": "O=[C]Cc1cccc(C(F)(F)F)c1 + hydroxyl radical, [OH]", "enthalpy_of_homolysis_kj_per_mol": 456}
{"bond": "C-C", "radicals_formed": "[CH2]C(=O)O + FC(F)(F)c1c[c]ccc1", "enthalpy_of_homolysis_kj_per_mol": 411}
{"bond": "C-H", "radicals_formed": "O=C(O)[CH]c1cccc(C(F)(F)F)c1 + hydrogen atom, [H]", "enthalpy_of_homolysis_kj_per_mol": 353}
{"bond": "C-C", "radicals_formed": "O=[C]O + [CH2]c1cccc(C(F)(F)F)c1", "enthalpy_of_homolysis_kj_per_mol": 332}